# Torsional energies, calculated (isolated molecules, the rest relaxed at each angle, atoms numbered as in the SMILES, hydrogens last, from a machine-learned potential, ±0.1 kcal/mol)

## Fc1ccc(-c2ccc[nH]2)cc1

C4-C5-C6-C7 angle (degrees): torsional energy (kcal/mol)
0: 0.4
15: 0.1
30: 0.0
45: 0.4
60: 1.2
75: 2.1
90: 2.6
105: 2.1
120: 1.2
135: 0.4
150: 0.0
165: 0.2
180: 0.4
195: 0.2
210: 0.0
225: 0.4
240: 1.2
255: 2.1
270: 2.6
285: 2.1
300: 1.2
315: 0.4
330: 0.0
345: 0.1

## ClCc1cccc(-c2ccncc2)c1

Cl1-C2-C3-C4 angle (degrees): torsional energy (kcal/mol)
0: 1.2
15: 1.1
30: 0.9
45: 0.6
60: 0.3
75: 0.1
90: 0.0
105: 0.0
120: 0.2
135: 0.4
150: 0.6
165: 0.9
180: 1.0
195: 0.9
210: 0.6
225: 0.4
240: 0.2
255: 0.0
270: 0.0
285: 0.1
300: 0.3
315: 0.6
330: 0.9
345: 1.1